**Calculated geometry and vibrations (isolated molecules, Å, at the energy minimum)**

C#CC/C(O)=C/c1ccccc1, C11H10O:

22
C#CC/C(O)=C/c1ccccc1
C -3.7123 1.9293 1.3603
C -2.6915 2.2886 0.8316
C -1.4597 2.7302 0.1891
C -0.4726 1.6350 -0.0929
O 0.6249 2.1658 -0.7014
C -0.6297 0.3439 0.2241
C 0.3544 -0.7131 -0.0529
C 0.6289 -1.6799 0.9216
C 1.5596 -2.6832 0.6895
C 2.2381 -2.7447 -0.5246
C 1.9642 -1.8036 -1.5088
C 1.0260 -0.8018 -1.2783
H -4.6139 1.6150 1.8241
H -1.6954 3.2242 -0.7561
H -0.9664 3.4810 0.8100
H 1.2933 1.4772 -0.7867
H -1.5245 0.0784 0.7685
H 0.1078 -1.6340 1.8686
H 1.7580 -3.4182 1.4569
H 2.9636 -3.5251 -0.7040
H 2.4667 -1.8553 -2.4645
H 0.7805 -0.1098 -2.0741

Frequencies (harmonic, cm-1): 42, 70, 99, 105, 146, 265, 298, 323, 353, 410, 450, 488, 499, 526, 591, 628, 646, 659, 672, 716, 759, 808, 859, 870, 914, 941, 959, 992, 994, 1007, 1017, 1050, 1100, 1145, 1173, 1201, 1232, 1235, 1305, 1326, 1335, 1366, 1422, 1470, 1481, 1532, 1622, 1651, 1728, 2185, 3041, 3076, 3169, 3178, 3188, 3197, 3200, 3209, 3463, 3772
Zero-point energy: 110.3 kcal/mol
Entropy at 298.15 K (vibrations below 60 cm^-1 counted as 60): 433.7 J/(mol K)
Rotational constants (GHz): 2.184, 0.483, 0.416

C#CC/C=C(/O)CCN, C7H11NO:

20
C#CC/C=C(/O)CCN
C -1.3041 2.0834 -3.5271
C -1.3796 1.1774 -2.7355
C -1.4737 0.0908 -1.7544
C -1.3825 0.5891 -0.3404
C -0.3703 0.3887 0.5104
O -0.4355 0.9647 1.7451
C 0.8827 -0.3933 0.2354
C 1.2079 -1.4107 1.3272
N 1.5872 -0.7127 2.5643
H -1.2348 2.8841 -4.2199
H -0.6978 -0.6413 -1.9726
H -2.4273 -0.4201 -1.9039
H -2.1991 1.2068 0.0108
H 0.2544 0.5575 2.3012
H 0.8050 -0.9091 -0.7182
H 1.7230 0.3039 0.1509
H 0.3224 -2.0089 1.5419
H 1.9878 -2.0889 0.9716
H 1.6242 -1.3528 3.3452
H 2.5100 -0.3084 2.4681

Frequencies (harmonic, cm-1): 22, 54, 99, 177, 242, 265, 267, 303, 327, 404, 455, 478, 558, 624, 640, 645, 770, 780, 852, 870, 898, 943, 954, 978, 1025, 1089, 1106, 1154, 1207, 1269, 1303, 1313, 1328, 1339, 1388, 1420, 1471, 1482, 1493, 1520, 1656, 1758, 2172, 3018, 3021, 3041, 3090, 3094, 3126, 3177, 3466, 3502, 3514, 3594
Zero-point energy: 106.9 kcal/mol
Entropy at 298.15 K (vibrations below 60 cm^-1 counted as 60): 411.5 J/(mol K)
Rotational constants (GHz): 4.013, 0.697, 0.652

C#CC/C=C(\O)CCN, C7H11NO:

20
C#CC/C=C(\O)CCN
C 0.1579 3.9047 1.9631
C -0.0997 2.7292 2.0373
C -0.4298 1.3040 2.1038
C -0.8522 0.7579 0.7695
C -0.3454 -0.3606 0.2428
O 0.5885 -1.0873 0.9186
C -0.7694 -0.9078 -1.0892
C 0.4097 -1.1906 -2.0160
N 1.2055 -2.3033 -1.4737
H 0.3926 4.9374 1.9036
H -1.2255 1.1692 2.8407
H 0.4333 0.7454 2.4636
H -1.6052 1.2961 0.2123
H 1.0039 -1.6938 0.2762
H -1.3237 -1.8405 -0.9394
H -1.4475 -0.1990 -1.5618
H 0.0458 -1.3875 -3.0274
H 1.0529 -0.3120 -2.0602
H 0.7166 -3.1788 -1.6105
H 2.0917 -2.3826 -1.9532

Frequencies (harmonic, cm-1): 29, 69, 99, 177, 189, 278, 290, 304, 324, 362, 467, 503, 568, 633, 639, 664, 774, 799, 845, 876, 907, 946, 971, 979, 1027, 1071, 1108, 1155, 1194, 1252, 1272, 1316, 1326, 1383, 1400, 1420, 1462, 1476, 1479, 1520, 1656, 1764, 2172, 3013, 3023, 3033, 3091, 3101, 3107, 3199, 3468, 3491, 3508, 3593
Zero-point energy: 106.9 kcal/mol
Entropy at 298.15 K (vibrations below 60 cm^-1 counted as 60): 411.4 J/(mol K)
Rotational constants (GHz): 3.936, 0.673, 0.654

C#CC/C=C(\O)C[Si](C)(C)C, C9H16OSi:

27
C#CC/C=C(\O)C[Si](C)(C)C
C 2.4221 3.2843 -0.0103
C 1.2347 3.3097 0.2021
C -0.2013 3.2888 0.4955
C -0.8046 1.9052 0.5455
C -0.2444 0.8199 1.0995
O 0.9903 0.7984 1.6767
C -0.8733 -0.5316 1.1241
Si -0.3249 -1.6116 -0.3276
C -1.1520 -0.9750 -1.8767
C 1.5271 -1.5354 -0.5288
C -0.8740 -3.3659 0.0100
H 3.4645 3.2757 -0.2128
H -0.7097 3.8716 -0.2723
H -0.3643 3.8186 1.4382
H -1.7945 1.7900 0.1292
H 1.4741 1.5989 1.4370
H -1.9603 -0.4400 1.0909
H -0.6097 -1.0231 2.0632
H -2.2381 -1.0548 -1.8076
H -0.8313 -1.5417 -2.7522
H -0.9015 0.0733 -2.0454
H 1.8501 -2.1747 -1.3523
H 1.8500 -0.5161 -0.7435
H 2.0396 -1.8594 0.3772
H -0.3939 -3.7632 0.9053
H -0.6208 -4.0228 -0.8233
H -1.9538 -3.4191 0.1581

Frequencies (harmonic, cm-1): 20, 30, 57, 104, 130, 151, 166, 166, 176, 182, 205, 219, 224, 263, 285, 323, 386, 470, 520, 586, 643, 648, 661, 677, 680, 682, 709, 712, 713, 758, 789, 813, 834, 867, 877, 882, 930, 969, 1059, 1136, 1175, 1207, 1246, 1286, 1288, 1295, 1331, 1365, 1406, 1449, 1456, 1458, 1462, 1469, 1471, 1477, 1477, 1722, 2167, 3024, 3025, 3026, 3028, 3041, 3084, 3098, 3107, 3109, 3110, 3111, 3112, 3118, 3197, 3459, 3724
Zero-point energy: 140.5 kcal/mol
Entropy at 298.15 K (vibrations below 60 cm^-1 counted as 60): 513.1 J/(mol K)
Rotational constants (GHz): 1.657, 0.504, 0.486

C#CC/C=C(/O)Cc1ccc(C#N)cc1, C13H11NO:

26
C#CC/C=C(/O)Cc1ccc(C#N)cc1
C -3.1123 -0.1272 2.3772
C -2.6450 0.8626 1.8726
C -2.0463 2.0537 1.2613
C -0.5683 2.1452 1.5226
C 0.3989 1.8978 0.6349
O 1.7286 1.9697 0.9463
C 0.2349 1.4739 -0.7914
C 0.5957 0.0186 -0.9780
C 1.7094 -0.3524 -1.7264
C 2.0422 -1.6904 -1.8903
C 1.2514 -2.6741 -1.2979
C 1.5867 -4.0588 -1.4625
N 1.8556 -5.1777 -1.5951
C 0.1333 -2.3132 -0.5419
C -0.1862 -0.9743 -0.3843
H -3.5318 -0.9931 2.8262
H -2.5458 2.9371 1.6625
H -2.2558 2.0426 0.1926
H -0.2805 2.3975 2.5378
H 1.8222 2.1726 1.8805
H -0.7890 1.6413 -1.1180
H 0.8864 2.0928 -1.4088
H 2.3263 0.4112 -2.1799
H 2.9079 -1.9760 -2.4697
H -0.4728 -3.0812 -0.0841
H -1.0456 -0.6982 0.2138

Frequencies (harmonic, cm-1): 19, 30, 40, 63, 103, 127, 145, 227, 256, 268, 322, 356, 390, 407, 416, 426, 457, 469, 548, 550, 565, 610, 650, 652, 655, 712, 760, 812, 831, 851, 856, 875, 931, 944, 965, 977, 994, 1041, 1099, 1129, 1162, 1200, 1218, 1223, 1231, 1236, 1296, 1313, 1326, 1338, 1356, 1437, 1448, 1471, 1491, 1549, 1614, 1660, 1740, 2173, 2279, 3051, 3066, 3097, 3124, 3145, 3178, 3188, 3208, 3210, 3461, 3824
Zero-point energy: 127.0 kcal/mol
Entropy at 298.15 K (vibrations below 60 cm^-1 counted as 60): 501.1 J/(mol K)
Rotational constants (GHz): 1.007, 0.332, 0.269

C#CC/C=C(\O)Cc1ccc(C#N)cc1, C13H11NO:

26
C#CC/C=C(\O)Cc1ccc(C#N)cc1
C 4.0507 -2.5788 1.4245
C 3.5622 -1.5279 1.0897
C 2.9510 -0.2565 0.6961
C 1.4516 -0.2838 0.5281
C 0.5793 -1.0626 1.1783
O 0.8887 -2.0076 2.1057
C -0.9129 -1.0153 0.9964
C -1.3957 0.0058 0.0099
C -1.4734 -0.3040 -1.3481
C -1.8961 0.6398 -2.2718
C -2.2504 1.9185 -1.8377
C -2.6899 2.9006 -2.7861
N -3.0415 3.6937 -3.5536
C -2.1802 2.2419 -0.4819
C -1.7539 1.2864 0.4292
H 4.4945 -3.5020 1.7050
H 3.4028 0.0502 -0.2478
H 3.2358 0.5030 1.4291
H 1.0452 0.4303 -0.1719
H 1.8433 -2.1552 2.1122
H -1.2379 -2.0135 0.6957
H -1.3558 -0.8308 1.9774
H -1.1985 -1.2953 -1.6830
H -1.9574 0.3953 -3.3222
H -2.4617 3.2317 -0.1536
H -1.7000 1.5361 1.4804

Frequencies (harmonic, cm-1): 17, 33, 42, 52, 119, 137, 149, 201, 241, 288, 315, 337, 341, 408, 422, 471, 514, 522, 548, 561, 575, 646, 656, 667, 698, 726, 762, 774, 814, 848, 856, 876, 938, 954, 965, 976, 990, 1042, 1083, 1126, 1164, 1199, 1200, 1219, 1237, 1248, 1319, 1321, 1346, 1349, 1377, 1427, 1443, 1478, 1486, 1550, 1613, 1662, 1738, 2170, 2280, 3029, 3041, 3078, 3082, 3184, 3185, 3206, 3209, 3210, 3458, 3712
Zero-point energy: 127.1 kcal/mol
Entropy at 298.15 K (vibrations below 60 cm^-1 counted as 60): 499.1 J/(mol K)
Rotational constants (GHz): 1.568, 0.250, 0.236